# Calculated proton affinities (gas phase, 298.15 K, ±0.5 kcal/mol)

## CN1CCOC(Cl)C1

| ion formed | atom | proton affinity (kcal/mol) |
| --- | --- | --- |
| C[NH+]1CCOC(Cl)C1 | N | 223.5 |
| CN1CC[OH+]C(Cl)C1 | O | 188.3 |

## CN1CCOC(N)C1

| ion formed | atom | proton affinity (kcal/mol) |
| --- | --- | --- |
| C[NH+]1CCOC(N)C1 | N | 227.9 |
| CN1CCOC([NH3+])C1 | N | 220.4 |

## CN1CCOC(O)C1

| ion formed | atom | proton affinity (kcal/mol) |
| --- | --- | --- |
| C[NH+]1CCOC(O)C1 | N | 228.0 |
| CN1CC[OH+]C(O)C1 | O | 199.3 |